Computed effects of one substituent (isolated molecules, 298.15 K, machine-learned potential, ±0.5 kcal/mol):

**Deprotonation enthalpy**

{"substituent": "cyanomethyl", "molecule": "C#CCC(O)(C#N)CCC#N", "product": "C#CCC([O-])(C#N)CCC#N", "deprotonation_enthalpy_kcal_per_mol": 338.7}
{"substituent": "hydroxy", "molecule": "C#CCC(O)(C#N)CO", "product": "C#CCC([O-])(C#N)CO", "deprotonation_enthalpy_kcal_per_mol": 341.5}
{"substituent": "formyl", "molecule": "C#CCC(O)(C#N)CC=O", "product": "C#CCC([O-])(C#N)CC=O", "deprotonation_enthalpy_kcal_per_mol": 343.5}
{"substituent": "acetoxy", "molecule": "C#CCC(O)(C#N)COC(C)=O", "product": "C#CCC([O-])(C#N)COC(C)=O", "deprotonation_enthalpy_kcal_per_mol": 346.6}
{"substituent": "fluoromethyl", "molecule": "C#CCC(O)(C#N)CCF", "product": "C#CCC([O-])(C#N)CCF", "deprotonation_enthalpy_kcal_per_mol": 346.9}
{"substituent": "cyclobutyl", "molecule": "C#CCC(O)(C#N)CC1CCC1", "product": "C#CCC([O-])(C#N)CC1CCC1", "deprotonation_enthalpy_kcal_per_mol": 349.6}
{"substituent": "H", "molecule": "C#CCC(C)(O)C#N", "product": "C#CCC(C)([O-])C#N", "deprotonation_enthalpy_kcal_per_mol": 351.6}

**Hydration of the carbonyl group with O**

{"substituent": "bromo", "molecule": "O=C(O)CCC(=O)CBr", "product": "O=C(O)CCC(O)(O)CBr", "reaction_enthalpy_kcal_per_mol": -7.6}
{"substituent": "oxiranyl", "molecule": "O=C(O)CCC(=O)CC1CO1", "product": "O=C(O)CCC(O)(O)CC1CO1", "reaction_enthalpy_kcal_per_mol": -6.3}
{"substituent": "benzyl", "molecule": "O=C(O)CCC(=O)CCc1ccccc1", "product": "O=C(O)CCC(O)(O)CCc1ccccc1", "reaction_enthalpy_kcal_per_mol": -6.1}
{"substituent": "H", "molecule": "CC(=O)CCC(=O)O", "product": "CC(O)(O)CCC(=O)O", "reaction_enthalpy_kcal_per_mol": -5.9}
{"substituent": "hydroxy", "molecule": "O=C(O)CCC(=O)CO", "product": "O=C(O)CCC(O)(O)CO", "reaction_enthalpy_kcal_per_mol": -5.9}
{"substituent": "carboxymethyl", "molecule": "O=C(O)CCC(=O)CCC(=O)O", "product": "O=C(O)CCC(O)(O)CCC(=O)O", "reaction_enthalpy_kcal_per_mol": -3.3}
{"substituent": "trimethylsilyl", "molecule": "C[Si](C)(C)CC(=O)CCC(=O)O", "product": "C[Si](C)(C)CC(O)(O)CCC(=O)O", "reaction_enthalpy_kcal_per_mol": -0.7}

**Proton affinity**

{"substituent": "cyano", "molecule": "N#CCC(=O)NC[N+](=O)[O-]", "product": "N#CCC(=[OH+])NC[N+](=O)[O-]", "proton_affinity_kcal_per_mol": 187.1}
{"substituent": "nitro", "molecule": "O=C(C[N+](=O)[O-])NC[N+](=O)[O-]", "product": "O=[N+]([O-])CNC(=[OH+])C[N+](=O)[O-]", "proton_affinity_kcal_per_mol": 190.3}
{"substituent": "trifluoromethyl", "molecule": "O=C(CC(F)(F)F)NC[N+](=O)[O-]", "product": "O=[N+]([O-])CNC(=[OH+])CC(F)(F)F", "proton_affinity_kcal_per_mol": 191.9}
{"substituent": "fluoro", "molecule": "O=C(CF)NC[N+](=O)[O-]", "product": "O=[N+]([O-])CNC(=[OH+])CF", "proton_affinity_kcal_per_mol": 193.8}
{"substituent": "bromo", "molecule": "O=C(CBr)NC[N+](=O)[O-]", "product": "O=[N+]([O-])CNC(=[OH+])CBr", "proton_affinity_kcal_per_mol": 194.6}
{"substituent": "chloro", "molecule": "O=C(CCl)NC[N+](=O)[O-]", "product": "O=[N+]([O-])CNC(=[OH+])CCl", "proton_affinity_kcal_per_mol": 195.2}
{"substituent": "methylsulfonyl", "molecule": "CS(=O)(=O)CC(=O)NC[N+](=O)[O-]", "product": "CS(=O)(=O)CC(=[OH+])NC[N+](=O)[O-]", "proton_affinity_kcal_per_mol": 196.1}
{"substituent": "ethynyl", "molecule": "C#CCC(=O)NC[N+](=O)[O-]", "product": "C#CCC(=[OH+])NC[N+](=O)[O-]", "proton_affinity_kcal_per_mol": 198.4}
{"substituent": "H", "molecule": "CC(=O)NC[N+](=O)[O-]", "product": "CC(=[OH+])NC[N+](=O)[O-]", "proton_affinity_kcal_per_mol": 198.8}
{"substituent": "mercapto", "molecule": "O=C(CS)NC[N+](=O)[O-]", "product": "O=[N+]([O-])CNC(=[OH+])CS", "proton_affinity_kcal_per_mol": 199.3}
{"substituent": "hydroxy", "molecule": "O=C(CO)NC[N+](=O)[O-]", "product": "O=[N+]([O-])CNC(=[OH+])CO", "proton_affinity_kcal_per_mol": 199.7}
{"substituent": "methyl", "molecule": "CCC(=O)NC[N+](=O)[O-]", "product": "CCC(=[OH+])NC[N+](=O)[O-]", "proton_affinity_kcal_per_mol": 200.7}
{"substituent": "formyl", "molecule": "O=CCC(=O)NC[N+](=O)[O-]", "product": "O=CCC(=[OH+])NC[N+](=O)[O-]", "proton_affinity_kcal_per_mol": 201.3}
{"substituent": "methoxy", "molecule": "COCC(=O)NC[N+](=O)[O-]", "product": "COCC(=[OH+])NC[N+](=O)[O-]", "proton_affinity_kcal_per_mol": 201.6}
{"substituent": "ethyl", "molecule": "CCCC(=O)NC[N+](=O)[O-]", "product": "CCCC(=[OH+])NC[N+](=O)[O-]", "proton_affinity_kcal_per_mol": 201.7}
{"substituent": "methylthio", "molecule": "CSCC(=O)NC[N+](=O)[O-]", "product": "CSCC(=[OH+])NC[N+](=O)[O-]", "proton_affinity_kcal_per_mol": 202.1}
{"substituent": "methylperoxy", "molecule": "COOCC(=O)NC[N+](=O)[O-]", "product": "COOCC(=[OH+])NC[N+](=O)[O-]", "proton_affinity_kcal_per_mol": 202.3}
{"substituent": "vinyl", "molecule": "C=CCC(=O)NC[N+](=O)[O-]", "product": "C=CCC(=[OH+])NC[N+](=O)[O-]", "proton_affinity_kcal_per_mol": 202.8}
{"substituent": "carboxy", "molecule": "O=C(O)CC(=O)NC[N+](=O)[O-]", "product": "O=C(O)CC(=[OH+])NC[N+](=O)[O-]", "proton_affinity_kcal_per_mol": 203.1}
{"substituent": "isopropyl", "molecule": "CC(C)CC(=O)NC[N+](=O)[O-]", "product": "CC(C)CC(=[OH+])NC[N+](=O)[O-]", "proton_affinity_kcal_per_mol": 203.1}
{"substituent": "acetoxy", "molecule": "CC(=O)OCC(=O)NC[N+](=O)[O-]", "product": "CC(=O)OCC(=[OH+])NC[N+](=O)[O-]", "proton_affinity_kcal_per_mol": 204.0}
{"substituent": "tert-butyl", "molecule": "CC(C)(C)CC(=O)NC[N+](=O)[O-]", "product": "CC(C)(C)CC(=[OH+])NC[N+](=O)[O-]", "proton_affinity_kcal_per_mol": 204.6}
{"substituent": "phenyl", "molecule": "O=C(Cc1ccccc1)NC[N+](=O)[O-]", "product": "O=[N+]([O-])CNC(=[OH+])Cc1ccccc1", "proton_affinity_kcal_per_mol": 205.3}
{"substituent": "cyclopropyl", "molecule": "O=C(CC1CC1)NC[N+](=O)[O-]", "product": "O=[N+]([O-])CNC(=[OH+])CC1CC1", "proton_affinity_kcal_per_mol": 205.3}
{"substituent": "acetyl", "molecule": "CC(=O)CC(=O)NC[N+](=O)[O-]", "product": "CC(=O)CC(=[OH+])NC[N+](=O)[O-]", "proton_affinity_kcal_per_mol": 206.1}
{"substituent": "methoxycarbonyl", "molecule": "COC(=O)CC(=O)NC[N+](=O)[O-]", "product": "COC(=O)CC(=[OH+])NC[N+](=O)[O-]", "proton_affinity_kcal_per_mol": 206.7}
{"substituent": "dimethylphosphoryl", "molecule": "CP(C)(=O)CC(=O)NC[N+](=O)[O-]", "product": "CP(C)(=O)CC(=[OH+])NC[N+](=O)[O-]", "proton_affinity_kcal_per_mol": 207.0}
{"substituent": "amino", "molecule": "NCC(=O)NC[N+](=O)[O-]", "product": "NCC(=[OH+])NC[N+](=O)[O-]", "proton_affinity_kcal_per_mol": 207.3}
{"substituent": "benzyl", "molecule": "O=C(CCc1ccccc1)NC[N+](=O)[O-]", "product": "O=[N+]([O-])CNC(=[OH+])CCc1ccccc1", "proton_affinity_kcal_per_mol": 208.0}
{"substituent": "hydroxymethyl", "molecule": "O=C(CCO)NC[N+](=O)[O-]", "product": "O=[N+]([O-])CNC(=[OH+])CCO", "proton_affinity_kcal_per_mol": 208.2}
{"substituent": "carbamoyl", "molecule": "NC(=O)CC(=O)NC[N+](=O)[O-]", "product": "NC(=O)CC(=[OH+])NC[N+](=O)[O-]", "proton_affinity_kcal_per_mol": 209.3}
{"substituent": "dimethoxyphosphoryl", "molecule": "COP(=O)(CC(=O)NC[N+](=O)[O-])OC", "product": "COP(=O)(CC(=[OH+])NC[N+](=O)[O-])OC", "proton_affinity_kcal_per_mol": 211.5}